# Calculated bond dissociation enthalpy by substituent (isolated molecules, 298.15 K, machine-learned potential, ±0.5 kcal/mol)

substituent: molecule | product | bond dissociation enthalpy (kcal/mol)
ethyl: CCCC(=N)CC | [CH2]CC + CC[C]=N | 87.2
phenyl: CCCC(=N)c1ccccc1 | [CH2]CC + N=[C]c1ccccc1 | 87.6
4-methylphenyl: CCCC(=N)c1ccc(C)cc1 | [CH2]CC + Cc1ccc([C]=N)cc1 | 87.8
allyl: C=CCC(=N)CCC | C=CC[C]=N + [CH2]CC | 88.6
H: CCCC=N | [CH2]CC + [CH]=N | 89.1
propargyl: C#CCC(=N)CCC | C#CC[C]=N + [CH2]CC | 90.2
chloromethyl: CCCC(=N)CCl | [CH2]CC + N=[C]CCl | 91.0
cyanomethyl: CCCC(=N)CC#N | [CH2]CC + N#CC[C]=N | 91.2
methoxy: CCCC(=N)OC | [CH2]CC + CO[C]=N | 94.4

vinyl: C=CCNC(=O)CC(=O)OC | [CH2]C=C + COC(=O)CC([NH])=O | 83.5
ethynyl: C#CCNC(=O)CC(=O)OC | C#C[CH2] + COC(=O)CC([NH])=O | 84.9
4-chlorophenyl: COC(=O)CC(=O)NCc1ccc(Cl)cc1 | COC(=O)CC([NH])=O + [CH2]c1ccc(Cl)cc1 | 86.2
phenyl: COC(=O)CC(=O)NCc1ccccc1 | COC(=O)CC([NH])=O + [CH2]c1ccccc1 | 86.3
cyano: COC(=O)CC(=O)NCC#N | COC(=O)CC([NH])=O + [CH2]C#N | 88.0
formyl: COC(=O)CC(=O)NCC=O | COC(=O)CC([NH])=O + [CH2]C=O | 91.3
methylthio: COC(=O)CC(=O)NCSC | COC(=O)CC([NH])=O + [CH2]SC | 91.6
acetyl: COC(=O)CC(=O)NCC(C)=O | COC(=O)CC([NH])=O + [CH2]C(C)=O | 93.1
mercapto: COC(=O)CC(=O)NCS | COC(=O)CC([NH])=O + [CH2]S | 93.1
dimethylamino: COC(=O)CC(=O)NCN(C)C | COC(=O)CC([NH])=O + [CH2]N(C)C | 93.2
carboxy: COC(=O)CC(=O)NCC(=O)O | COC(=O)CC([NH])=O + [CH2]C(=O)O | 94.0
methoxycarbonyl: COC(=O)CNC(=O)CC(=O)OC | [CH2]C(=O)OC + COC(=O)CC([NH])=O | 94.0
amino: COC(=O)CC(=O)NCN | COC(=O)CC([NH])=O + [CH2]N | 95.0
acetamido: COC(=O)CC(=O)NCNC(C)=O | COC(=O)CC([NH])=O + [CH2]NC(C)=O | 95.7
cyclopropyl: COC(=O)CC(=O)NCC1CC1 | COC(=O)CC([NH])=O + [CH2]C1CC1 | 96.2
carbamoyl: COC(=O)CC(=O)NCC(N)=O | COC(=O)CC([NH])=O + [CH2]C(N)=O | 96.9
chloro: COC(=O)CC(=O)NCCl | COC(=O)CC([NH])=O + [CH2]Cl | 97.2
H: CNC(=O)CC(=O)OC | [CH3] + COC(=O)CC([NH])=O | 97.5
methyl: CCNC(=O)CC(=O)OC | [CH2]C + COC(=O)CC([NH])=O | 98.4
methoxy: COCNC(=O)CC(=O)OC | [CH2]OC + COC(=O)CC([NH])=O | 98.5
bromo: COC(=O)CC(=O)NCBr | COC(=O)CC([NH])=O + [CH2]Br | 98.6
ethyl: CCCNC(=O)CC(=O)OC | [CH2]CC + COC(=O)CC([NH])=O | 98.9
aminomethyl: COC(=O)CC(=O)NCCN | COC(=O)CC([NH])=O + [CH2]CN | 99.5
isopropyl: COC(=O)CC(=O)NCC(C)C | COC(=O)CC([NH])=O + [CH2]C(C)C | 99.6
trifluoromethyl: COC(=O)CC(=O)NCC(F)(F)F | COC(=O)CC([NH])=O + [CH2]C(F)(F)F | 99.7
fluoromethyl: COC(=O)CC(=O)NCCF | COC(=O)CC([NH])=O + [CH2]CF | 99.7
nitro: COC(=O)CC(=O)NC[N+](=O)[O-] | COC(=O)CC([NH])=O + [CH2][N+](=O)[O-] | 99.8
methoxymethyl: COCCNC(=O)CC(=O)OC | [CH2]COC + COC(=O)CC([NH])=O | 99.9
tert-butyl: COC(=O)CC(=O)NCC(C)(C)C | COC(=O)CC([NH])=O + [CH2]C(C)(C)C | 100.3
benzyl: COC(=O)CC(=O)NCCc1ccccc1 | COC(=O)CC([NH])=O + [CH2]Cc1ccccc1 | 100.4
hydroxy: COC(=O)CC(=O)NCO | COC(=O)CC([NH])=O + [CH2]O | 100.5
acetoxy: COC(=O)CC(=O)NCOC(C)=O | COC(=O)CC([NH])=O + [CH2]OC(C)=O | 100.8
hydroxymethyl: COC(=O)CC(=O)NCCO | COC(=O)CC([NH])=O + [CH2]CO | 101.1
methylsulfonyl: COC(=O)CC(=O)NCS(C)(=O)=O | COC(=O)CC([NH])=O + [CH2]S(C)(=O)=O | 101.5
fluoro: COC(=O)CC(=O)NCF | COC(=O)CC([NH])=O + [CH2]F | 103.4